Electron affinities of radicals, calculated (gas phase, 298.15 K, from a machine-learned potential, ±2 kJ/mol):

| radical | anion | electron affinity (kJ/mol) |
| --- | --- | --- |
| [C]#Cc1cccnc1O[N+](=O)[O-] | [C-]#Cc1cccnc1O[N+](=O)[O-] | 365.2 |
| C[Si](C)(C)C1CC[N]CN1 | C[Si](C)(C)C1CC[N-]CN1 | 104.1 |
| C[Si](C)(C)C1CCNC[N]1 | C[Si](C)(C)C1CCNC[N-]1 | 114.8 |
| [CH2]C(=O)NCC(F)F | [CH2-]C(=O)NCC(F)F | 181.7 |
| CC(=O)[N]CC(F)F | CC(=O)[N-]CC(F)F | 298.4 |
| NCc1nnc([N]O)c(N)n1 | NCc1nnc([N-]O)c(N)n1 | 224.9 |
| NCc1nnc(N[O])c(N)n1 | NCc1nnc(N[O-])c(N)n1 | 184.6 |
| [NH]c1nc(CN)nnc1NO | [NH-]c1nc(CN)nnc1NO | 303.2 |